# Computed effects of one substituent (isolated molecules, 298.15 K, from a machine-learned potential, ±2 kJ/mol)

## Bond dissociation enthalpy

| substituent | molecule | product | bond dissociation enthalpy (kJ/mol) |
| --- | --- | --- | --- |
| vinyl | C=Cc1cccc(S(=O)(=O)NCC(=O)OC)c1 | C=Cc1[c]ccc(S(=O)(=O)NCC(=O)OC)c1 + [H] | 470.3 |
| isopropyl | COC(=O)CNS(=O)(=O)c1cccc(C(C)C)c1 | COC(=O)CNS(=O)(=O)c1cc[c]c(C(C)C)c1 + [H] | 469.5 |
| methylthio | COC(=O)CNS(=O)(=O)c1cccc(SC)c1 | COC(=O)CNS(=O)(=O)c1cc[c]c(SC)c1 + [H] | 474.3 |
| hydroxymethyl | COC(=O)CNS(=O)(=O)c1cccc(CO)c1 | COC(=O)CNS(=O)(=O)c1cc[c]c(CO)c1 + [H] | 472.2 |
| bromo | COC(=O)CNS(=O)(=O)c1cccc(Br)c1 | COC(=O)CNS(=O)(=O)c1cc[c]c(Br)c1 + [H] | 478.4 |
| aminomethyl | COC(=O)CNS(=O)(=O)c1cccc(CN)c1 | COC(=O)CNS(=O)(=O)c1cc[c]c(CN)c1 + [H] | 468.9 |
| cyano | COC(=O)CNS(=O)(=O)c1cccc(C#N)c1 | COC(=O)CNS(=O)(=O)c1cc[c]c(C#N)c1 + [H] | 480.6 |
| nitro | COC(=O)CNS(=O)(=O)c1cccc([N+](=O)[O-])c1 | COC(=O)CNS(=O)(=O)c1cc[c]c([N+](=O)[O-])c1 + [H] | 485.1 |

## Proton affinity

| substituent | molecule | product | proton affinity (kJ/mol) |
| --- | --- | --- | --- |
| 2-thienyl | CC(=O)CCC(=N)OCc1cccs1 | CC(=O)CCC(=[NH2+])OCc1cccs1 | 986.7 |
| H | COC(=N)CCC(C)=O | COC(=[NH2+])CCC(C)=O | 972.6 |
| trifluoromethoxy | CC(=O)CCC(=N)OCOC(F)(F)F | CC(=O)CCC(=[NH2+])OCOC(F)(F)F | 947.2 |
| methoxymethyl | COCCOC(=N)CCC(C)=O | COCCOC(=[NH2+])CCC(C)=O | 998.5 |
| mercapto | CC(=O)CCC(=N)OCS | CC(=O)CCC(=[NH2+])OCS | 958.1 |
| phenoxy | CC(=O)CCC(=N)OCOc1ccccc1 | CC(=O)CCC(=[NH2+])OCOc1ccccc1 | 978.8 |

| substituent | molecule | product | proton affinity (kJ/mol) |
| --- | --- | --- | --- |
| fluoromethyl | C=C(C)C(O)C(=O)CCF | C=C(C)C([OH2+])C(=O)CCF | 815.4 |
| 4-(trifluoromethyl)phenyl | C=C(C)C(O)C(=O)Cc1ccc(C(F)(F)F)cc1 | C=C(C)C([OH2+])C(=O)Cc1ccc(C(F)(F)F)cc1 | 817.0 |
| dihydroxyboryl | C=C(C)C(O)C(=O)CB(O)O | C=C(C)C([OH2+])C(=O)CB(O)O | 754.5 |
| hydroxy | C=C(C)C(O)C(=O)CO | C=C(C)C([OH2+])C(=O)CO | 809.2 |
| nitro | C=C(C)C(O)C(=O)C[N+](=O)[O-] | C=C(C)C([OH2+])C(=O)C[N+](=O)[O-] | 784.4 |
| carboxymethyl | C=C(C)C(O)C(=O)CCC(=O)O | C=C(C)C([OH2+])C(=O)CCC(=O)O | 831.0 |